Conformers (calculated, isolated molecules, atoms numbered as in the SMILES, hydrogens last, ±0.1 kcal/mol)

NCn1ccc(COCO)c1

conformer: shape | ΔE (kcal/mol)
1: H12-N1-C2-N3 58°; N1-C2-N3-C4 -85°; C5-C6-C7-O8 -64°; C6-C7-O8-C9 -63°; C7-O8-C9-O10 -66° | 0.00
2: H12-N1-C2-N3 60°; N1-C2-N3-C4 -85°; C5-C6-C7-O8 99°; C6-C7-O8-C9 -64°; C7-O8-C9-O10 -66° | 0.65
3: H12-N1-C2-N3 59°; N1-C2-N3-C4 86°; C5-C6-C7-O8 -99°; C6-C7-O8-C9 65°; C7-O8-C9-O10 -87° | 1.11
4: H12-N1-C2-N3 59°; N1-C2-N3-C4 83°; C5-C6-C7-O8 -68°; C6-C7-O8-C9 174°; C7-O8-C9-O10 68° | 1.17
5: H12-N1-C2-N3 60°; N1-C2-N3-C4 -82°; C5-C6-C7-O8 -65°; C6-C7-O8-C9 176°; C7-O8-C9-O10 69° | 1.20

NCn1cnc([N+](=O)[O-])n1

1: H11-N1-C2-N3 -61°; N1-C2-N3-C4 -115°; N5-C6-N7-O8 -9° | 0.00
2: H11-N1-C2-N3 94°; N1-C2-N3-C4 20°; N5-C6-N7-O8 -178° | 1.62
3: H11-N1-C2-N3 168°; N1-C2-N3-C4 -96°; N5-C6-N7-O8 -178° | 2.22

NCn1cncc1B(O)OCCCc1cccc2c1OCC2

1: H23-N1-C2-N3 -59°; N1-C2-N3-C4 107°; C6-C7-B8-O9 10°; C7-B8-O9-H29 -178°; C7-B8-O10-C11 -178°; hydrogen bond N1-H···O10 2.25 Å | 0.00
2: H23-N1-C2-N3 -158°; N1-C2-N3-C4 102°; C6-C7-B8-O9 10°; C7-B8-O9-H29 2°; C7-B8-O10-C11 -179°; hydrogen bond N1-H···O10 2.27 Å | 0.09
3: H23-N1-C2-N3 64°; N1-C2-N3-C4 106°; C6-C7-B8-O9 8°; C7-B8-O9-H29 -178°; C7-B8-O10-C11 -176°; hydrogen bond N1-H···O10 2.27 Å | 1.47
4: H23-N1-C2-N3 -164°; N1-C2-N3-C4 -95°; C6-C7-B8-O9 163°; C7-B8-O9-H29 -3°; C7-B8-O10-C11 -174° | 3.29
5: H23-N1-C2-N3 81°; N1-C2-N3-C4 -102°; C6-C7-B8-O9 -165°; C7-B8-O9-H29 180°; C7-B8-O10-C11 -178° | 5.80

NCn1nc2c(n1)SCN2

1: H11-N1-C2-N3 -59°; N1-C2-N3-N4 -79° | 0.00
2: H11-N1-C2-N3 158°; N1-C2-N3-N4 73° | 3.35
3: H11-N1-C2-N3 161°; N1-C2-N3-N4 -84° | 3.74

NCn1nc2cc(C(=O)O)cc(NN)c2n1

1: H17-N1-C2-N3 61°; N1-C2-N3-N4 -80°; C6-C7-C8-O9 -1°; C7-C8-O10-H22 -180°; C11-C12-N13-N14 -20° | 0.00
2: H17-N1-C2-N3 61°; N1-C2-N3-N4 -83°; C6-C7-C8-O9 -2°; C7-C8-O10-H22 180°; C11-C12-N13-N14 141° | 0.92
3: H17-N1-C2-N3 -79°; N1-C2-N3-N4 77°; C6-C7-C8-O9 -180°; C7-C8-O10-H22 180°; C11-C12-N13-N14 -20° | 1.40
4: H17-N1-C2-N3 -145°; N1-C2-N3-N4 97°; C6-C7-C8-O9 -179°; C7-C8-O10-H22 -180°; C11-C12-N13-N14 -21° | 1.54
5: H17-N1-C2-N3 -151°; N1-C2-N3-N4 96°; C6-C7-C8-O9 0°; C7-C8-O10-H22 180°; C11-C12-N13-N14 21° | 2.25

NCn1ncc(/N=C(/n2ccnc2)S(N)(=O)=O)n1

1: H19-N1-C2-N3 58°; N1-C2-N3-N4 85°; C5-C6-N7-C8 -138°; N7-C8-N9-C10 -151°; N7-C8-S14-N15 -76°; hydrogen bond N15-H···N18 2.04 Å | 0.00
2: H19-N1-C2-N3 61°; N1-C2-N3-N4 -83°; C5-C6-N7-C8 -134°; N7-C8-N9-C10 -153°; N7-C8-S14-N15 -76°; hydrogen bond N15-H···N18 2.05 Å | 0.65
3: H19-N1-C2-N3 58°; N1-C2-N3-N4 83°; C5-C6-N7-C8 -140°; N7-C8-N9-C10 -1°; N7-C8-S14-N15 -78°; hydrogen bond N15-H···N18 2.12 Å | 1.63
4: H19-N1-C2-N3 59°; N1-C2-N3-N4 84°; C5-C6-N7-C8 136°; N7-C8-N9-C10 -3°; N7-C8-S14-N15 79°; hydrogen bond N15-H···N18 2.14 Å | 1.96
5: H19-N1-C2-N3 61°; N1-C2-N3-N4 -86°; C5-C6-N7-C8 -137°; N7-C8-N9-C10 165°; N7-C8-S14-N15 -78°; hydrogen bond N15-H···N18 2.13 Å | 2.52